## Bonds broken and formed, calculated (gas phase, 298.15 K, bond dissociation enthalpies in kJ/mol, ±2 kJ/mol)

COOc1ccc(S)cc1 + ClCl → Cl + COOc1ccc(S)cc1Cl: ΔH -112.2 kJ/mol
  broken: H-C in COOc1ccc(S)cc1 477.8, Cl-Cl in ClCl 242.0
  formed: H-Cl in Cl 431.1, C-Cl in COOc1ccc(S)cc1Cl 400.9